Bond dissociation enthalpies, calculated (isolated molecules, 298.15 K, some bonds left out, ±0.5 kcal/mol)

CCC(N)CC(C)=O

| bond | radicals formed | bond dissociation enthalpy (kcal/mol) |
| --- | --- | --- |
| C-C | methyl radical ([CH3]) + [CH2]C(N)CC(C)=O | 89.8 |
| C-C | ethyl radical ([CH2]C) + CC(=O)C[CH]N | 82.0 |
| C-N | CC[CH]CC(C)=O + amino radical ([NH2]) | 87.8 |
| C-C | CC[CH]N + [CH2]C(C)=O | 79.0 |
| C-C | [CH2]C(N)CC + acetyl radical (C[C]=O) | 85.3 |
| C-C | CCC(N)C[C]=O + methyl radical ([CH3]) | 84.9 |
| C-H | [CH2]CC(N)CC(C)=O + hydrogen atom ([H]) | 100.7 |
| C-H | C[CH]C(N)CC(C)=O + hydrogen atom ([H]) | 99.0 |
| C-H | CC[C](N)CC(C)=O + hydrogen atom ([H]) | 91.4 |
| N-H | CCC([NH])CC(C)=O + hydrogen atom ([H]) | 100.9 |
| C-H | CCC(N)[CH]C(C)=O + hydrogen atom ([H]) | 94.3 |
| C-H | [CH2]C(=O)CC(N)CC + hydrogen atom ([H]) | 96.4 |

C#CC(N)C(=O)NCC(C)=O

| bond | radicals formed | bond dissociation enthalpy (kcal/mol) |
| --- | --- | --- |
| C-C | [C]#C + CC(=O)CNC(=O)[CH]N | 104.8 |
| C-N | C#C[CH]C(=O)NCC(C)=O + amino radical ([NH2]) | 70.7 |
| C-C | C#C[CH]N + CC(=O)CN[C]=O | 69.8 |
| C-N | C#CC(N)[C]=O + CC(=O)C[NH] | 99.9 |
| C-N | C#CC(N)C([NH])=O + [CH2]C(C)=O | 93.2 |
| C-C | C#CC(N)C(=O)N[CH2] + acetyl radical (C[C]=O) | 78.2 |
| C-C | C#CC(N)C(=O)NC[C]=O + methyl radical ([CH3]) | 87.7 |
| C-H | [C]#CC(N)C(=O)NCC(C)=O + hydrogen atom ([H]) | 133.6 |
| C-H | C#C[C](N)C(=O)NCC(C)=O + hydrogen atom ([H]) | 71.6 |
| N-H | C#CC([NH])C(=O)NCC(C)=O + hydrogen atom ([H]) | 102.2 |
| N-H | C#CC(N)C(=O)[N]CC(C)=O + hydrogen atom ([H]) | 111.1 |
| C-H | C#CC(N)C(=O)N[CH]C(C)=O + hydrogen atom ([H]) | 82.3 |
| C-H | C#CC(N)C(=O)NCC([CH2])=O + hydrogen atom ([H]) | 97.1 |

CC(=O)OCCCCCC(F)(F)F

| bond | radicals formed | bond dissociation enthalpy (kcal/mol) |
| --- | --- | --- |
| C-C | methyl radical ([CH3]) + O=[C]OCCCCCC(F)(F)F | 93.9 |
| C-O | acetyl radical (C[C]=O) + [O]CCCCCC(F)(F)F | 99.2 |
| C-O | CC([O])=O + [CH2]CCCCC(F)(F)F | 88.7 |
| C-C | [CH2]OC(C)=O + [CH2]CCCC(F)(F)F | 88.8 |
| C-C | [CH2]COC(C)=O + [CH2]CCC(F)(F)F | 89.9 |
| C-C | [CH2]CCOC(C)=O + [CH2]CC(F)(F)F | 89.8 |
| C-C | [CH2]CCCOC(C)=O + [CH2]C(F)(F)F | 92.5 |
| C-C | [CH2]CCCCOC(C)=O + F[C](F)F | 101.3 |
| C-F | CC(=O)OCCCCC[C](F)F + fluorine atom ([F]) | 127.7 |
| C-H | [CH2]C(=O)OCCCCCC(F)(F)F + hydrogen atom ([H]) | 98.5 |
| C-H | CC(=O)O[CH]CCCCC(F)(F)F + hydrogen atom ([H]) | 97.1 |
| C-H | CC(=O)OC[CH]CCCC(F)(F)F + hydrogen atom ([H]) | 98.4 |
| C-H | CC(=O)OCC[CH]CCC(F)(F)F + hydrogen atom ([H]) | 98.6 |
| C-H | CC(=O)OCCC[CH]CC(F)(F)F + hydrogen atom ([H]) | 98.3 |
| C-H | CC(=O)OCCCC[CH]C(F)(F)F + hydrogen atom ([H]) | 101.8 |

COCC(=O)CC(=O)O

| bond | radicals formed | bond dissociation enthalpy (kcal/mol) |
| --- | --- | --- |
| C-O | methyl radical ([CH3]) + [O]CC(=O)CC(=O)O | 83.6 |
| C-O | methoxy radical (C[O]) + [CH2]C(=O)CC(=O)O | 79.5 |
| C-C | [CH2]OC + O=[C]CC(=O)O | 81.4 |
| C-C | COC[C]=O + [CH2]C(=O)O | 79.3 |
| C-C | [CH2]C(=O)COC + O=[C]O | 85.4 |
| C-O | COCC(=O)C[C]=O + hydroxyl radical ([OH]) | 109.1 |
| C-H | [CH2]OCC(=O)CC(=O)O + hydrogen atom ([H]) | 97.4 |
| C-H | CO[CH]C(=O)CC(=O)O + hydrogen atom ([H]) | 83.6 |
| C-H | COCC(=O)[CH]C(=O)O + hydrogen atom ([H]) | 92.0 |
| O-H | COCC(=O)CC([O])=O + hydrogen atom ([H]) | 110.2 |

N#CCOC(=O)C(O)S

| bond | radicals formed | bond dissociation enthalpy (kcal/mol) |
| --- | --- | --- |
| C-C | [C]#N + [CH2]OC(=O)C(O)S | 113.5 |
| C-O | N#CC[O] + O=[C]C(O)S | 100.1 |
| C-C | N#CCO[C]=O + O[CH]S | 86.0 |
| C-O | N#CCOC(=O)[CH]S + hydroxyl radical ([OH]) | 78.8 |
| C-S | N#CCOC(=O)[CH]O + sulfanyl radical ([SH]) | 58.1 |
| C-H | N#C[CH]OC(=O)C(O)S + hydrogen atom ([H]) | 91.2 |
| C-H | N#CCOC(=O)[C](O)S + hydrogen atom ([H]) | 81.6 |
| O-H | N#CCOC(=O)C([O])S + hydrogen atom ([H]) | 106.5 |
| S-H | N#CCOC(=O)C(O)[S] + hydrogen atom ([H]) | 88.5 |

O=[N+]([O-])Oc1ccc(-c2ccccc2)cc1

| bond | radicals formed | bond dissociation enthalpy (kcal/mol) |
| --- | --- | --- |
| C-O | [O][N+](=O)[O-] + [c]1ccc(-c2ccccc2)cc1 | 94.4 |
| C-C | O=[N+]([O-])Oc1cc[c]cc1 + phenyl radical ([c]1ccccc1) | 118.6 |
| C-H | O=[N+]([O-])Oc1[c]cc(-c2ccccc2)cc1 + hydrogen atom ([H]) | 114.9 |
| C-H | O=[N+]([O-])Oc1c[c]c(-c2ccccc2)cc1 + hydrogen atom ([H]) | 113.1 |
| C-H | O=[N+]([O-])Oc1ccc(-c2[c]cccc2)cc1 + hydrogen atom ([H]) | 112.6 |
| C-H | O=[N+]([O-])Oc1ccc(-c2c[c]ccc2)cc1 + hydrogen atom ([H]) | 112.8 |
| C-H | O=[N+]([O-])Oc1ccc(-c2cc[c]cc2)cc1 + hydrogen atom ([H]) | 113.1 |
| N-O | O=[N+][O-] + [O]c1ccc(-c2ccccc2)cc1 | 15.8 |